# Bond dissociation enthalpies of CC(=O)CCC(S)Br, computed (gas phase, 298.15 K, machine-learned potential, ±1.9 kJ/mol)

bond	radicals formed	bond dissociation enthalpy (kJ/mol)
C-C	[CH3] + O=[C]CCC(S)Br	359
C-C	C[C]=O + [CH2]CC(S)Br	357
C-C	[CH2]C(C)=O + [CH2]C(S)Br	351
C-C	[CH2]CC(C)=O + S[CH]Br	358
C-S	CC(=O)CC[CH]Br + [SH]	303
C-Br	CC(=O)CC[CH]S + [Br]	269
C-H	[CH2]C(=O)CCC(S)Br + [H]	404
C-H	CC(=O)[CH]CC(S)Br + [H]	389
C-H	CC(=O)C[CH]C(S)Br + [H]	410
C-H	CC(=O)CC[C](S)Br + [H]	392
S-H	CC(=O)CCC([S])Br + [H]	367